Isomers, calculated (gas phase, 298.15 K)

C7H14N4O2S (±0.6 kcal/mol):

isomer,enthalpy above the lowest of these (kcal/mol)
CCO[C@@H](O)[C@H](Cc1nnn[nH]1)SC,13.0
CC(C)(C)c1cnn(CS(N)(=O)=O)n1,0.0
ON[C@@]1(O)C[C@H]1/N=N/[C@@H]1CCSCN1,70.9

C7H13FO2Si (±0.2 kcal/mol):

isomer,enthalpy above the lowest of these (kcal/mol)
C[Si](C)(C)C(=O)/C=C\[C@@H](O)F,0.6
C[Si](C)(C)C(=O)/C=C/[C@@H](O)F,0.0

C5H6ClNO2 (±0.4 kcal/mol):

isomer,enthalpy above the lowest of these (kcal/mol)
N#C[C@@H](O)CC(=O)CCl,7.1
N#C[C@@](O)(CCl)[C@@H]1CO1,32.8
N#CCC(=O)C[C@@H](O)Cl,0.0
O=[N+]([O-])C=C=CCCCl,94.1

C6H6N4O5 (±0.2 kcal/mol):

isomer,enthalpy above the lowest of these (kcal/mol)
O=C(O)n1cc(C/C=N/O)nc1[N+](=O)[O-],0.1
O=C(O)n1cc(C/C=N\O)nc1[N+](=O)[O-],0.0

C17H24N2O (±0.3 kcal/mol):

isomer,enthalpy above the lowest of these (kcal/mol)
Oc1ncccc1/C=N/[C@@H]1CC[C@@H]2CCCCC[C@@H]2C1,0.0
Oc1ncccc1/C=N/[C@@H]1CC[C@H]2CCCCC[C@H]2C1,1.5
Oc1ncccc1/C=N/[C@@H]1CC[C@@H]2CCCCC[C@H]2C1,2.1
Oc1ncccc1/C=N\[C@@H]1CC[C@@H]2CCCCC[C@@H]2C1,11.4

C9H16F3NO3S (±0.7 kcal/mol):

isomer,enthalpy above the lowest of these (kcal/mol)
CN(CCCOC(F)(F)F)[C@@H]1C[C@H]1S(C)(=O)=O,1.7
C[C@@H](COC(F)(F)F)[C@@]1(S(C)(=O)=O)CCN1C,0.0

C9H9F3O2 (±0.2 kcal/mol):

isomer,enthalpy above the lowest of these (kcal/mol)
O=C(O)C/C=C/C=C\C=C/C(F)(F)F,4.8
O=C(O)C/C=C/C=C\C=C\C(F)(F)F,1.5
O=C(O)C/C=C/C=C/C=C\C(F)(F)F,2.6
O=C(O)C/C=C/C=C/C=C/C(F)(F)F,0.0

C11H11N5O5 (±0.3 kcal/mol):

isomer,enthalpy above the lowest of these (kcal/mol)
C=C(n1c(/C=N\O)cc2nc(OCNO)ccc21)[N+](=O)[O-],4.3
C=C(n1c(/C=N/O)cc2nc(OCNO)ccc21)[N+](=O)[O-],0.0